## Vibrations, calculated (isolated molecules, harmonic)

### N[C@H](O)/C=C/C1CCC1, C7H13NO

Frequencies (harmonic, cm-1): 40, 89, 101, 120, 201, 276, 284, 329, 333, 405, 470, 501, 576, 643, 784, 797, 848, 875, 913, 938, 952, 987, 992, 1001, 1030, 1042, 1105, 1116, 1168, 1204, 1220, 1251, 1257, 1258, 1264, 1284, 1285, 1324, 1325, 1355, 1390, 1469, 1482, 1492, 1517, 1669, 1725, 3038, 3054, 3055, 3062, 3070, 3115, 3118, 3120, 3135, 3139, 3503, 3590, 3818
Zero-point energy: 122.2 kcal/mol
Entropy at 298.15 K (vibrations below 60 cm^-1 counted as 60): 409.3 J/(mol K)
Rotational constants (GHz): 4.779, 0.614, 0.568

### N[C@H](O)/C=C\C1CCC1, C7H13NO

Frequencies (harmonic, cm-1): 24, 41, 110, 160, 192, 263, 307, 342, 355, 405, 472, 567, 604, 655, 771, 787, 800, 868, 913, 938, 950, 957, 996, 1004, 1025, 1041, 1107, 1114, 1133, 1205, 1219, 1251, 1256, 1258, 1272, 1283, 1288, 1318, 1339, 1356, 1428, 1482, 1486, 1492, 1517, 1670, 1713, 3054, 3058, 3061, 3069, 3085, 3116, 3121, 3124, 3135, 3153, 3505, 3592, 3823
Zero-point energy: 122.4 kcal/mol
Entropy at 298.15 K (vibrations below 60 cm^-1 counted as 60): 408.1 J/(mol K)
Rotational constants (GHz): 3.707, 0.723, 0.689

### C#Cc1nccc(C(C)=O)n1, C8H6N2O

Frequencies (harmonic, cm-1): 44, 116, 126, 135, 150, 215, 322, 356, 423, 437, 520, 523, 556, 613, 662, 669, 685, 721, 812, 879, 892, 972, 1005, 1016, 1046, 1099, 1146, 1210, 1289, 1327, 1393, 1405, 1461, 1468, 1473, 1601, 1610, 1765, 2182, 3058, 3130, 3174, 3186, 3233, 3463
Zero-point energy: 76.6 kcal/mol
Entropy at 298.15 K (vibrations below 60 cm^-1 counted as 60): 410.1 J/(mol K)
Rotational constants (GHz): 2.130, 0.796, 0.582

### CC(C)(C)[C@H]1CSC[C@@H]1OC#COC(=O)c1ccncc1, C16H19NO3S

Frequencies (harmonic, cm-1): 16, 22, 23, 43, 50, 69, 70, 102, 130, 162, 187, 195, 239, 258, 266, 290, 292, 308, 319, 329, 349, 364, 375, 382, 394, 413, 442, 459, 463, 467, 512, 536, 639, 673, 677, 710, 744, 763, 764, 790, 811, 850, 853, 860, 896, 912, 950, 952, 962, 972, 993, 994, 1007, 1010, 1027, 1035, 1058, 1072, 1083, 1093, 1107, 1117, 1134, 1192, 1236, 1239, 1249, 1256, 1261, 1276, 1286, 1290, 1303, 1330, 1351, 1357, 1386, 1403, 1405, 1409, 1434, 1441, 1486, 1493, 1497, 1498, 1506, 1515, 1518, 1528, 1530, 1613, 1644, 1820, 2422, 3021, 3026, 3029, 3034, 3068, 3072, 3100, 3102, 3104, 3107, 3110, 3113, 3134, 3134, 3136, 3184, 3186, 3220, 3229
Zero-point energy: 203.5 kcal/mol
Entropy at 298.15 K (vibrations below 60 cm^-1 counted as 60): 627.0 J/(mol K)
Rotational constants (GHz): 0.546, 0.124, 0.118